Calculated positions (Å) and forces (meV/Å, ±9), a distorted molecule. Atoms in the order of the SMILES, hydrogens last

**C#Cc1ccc(C#CC)s1**

Energy above the relaxed shape: 390 meV

C1: at (3.038, -1.639, 3.427); force (-36, 18, -31)
C2: at (2.146, -1.333, 2.673); force (12, -17, 22)
C3: at (1.114, -0.963, 1.778); force (-11, 72, -112)
C4: at (-0.215, -1.312, 1.825); force (2508, 3878, -4761)
C5: at (-0.964, -0.757, 0.763); force (77, 25, -1)
C6: at (-0.200, 0.009, -0.086); force (-10, 32, -47)
C7: at (-0.617, 0.710, -1.244); force (7, -16, 25)
C8: at (-0.965, 1.310, -2.233); force (-4, -11, 5)
C9: at (-1.402, 2.028, -3.424); force (1, 42, -11)
S10: at (1.446, 0.049, 0.423); force (18, 9, -6)
H11: at (3.818, -1.907, 4.093); force (24, -14, 23)
H12: at (-0.574, -1.866, 2.505); force (-2589, -3988, 4897)
H13: at (-2.022, -0.904, 0.617); force (1, -5, -2)
H14: at (-0.552, 2.271, -4.059); force (-5, -11, 8)
H15: at (-1.901, 2.957, -3.153); force (5, -17, -4)
H16: at (-2.098, 1.423, -4.001); force (2, -1, -4)